Computed bond dissociation enthalpy by substituent (gas phase, 298.15 K, from a machine-learned potential, ±0.5 kcal/mol):

substituent: molecule; product; bond dissociation enthalpy (kcal/mol)
amino: NCC(=O)C(=O)CC(N)=O; NC[C]=O + NC(=O)C[C]=O; 73.5
acetoxy: CC(=O)OCC(=O)C(=O)CC(N)=O; CC(=O)OC[C]=O + NC(=O)C[C]=O; 74.2
difluoromethyl: NC(=O)CC(=O)C(=O)CC(F)F; NC(=O)C[C]=O + O=[C]CC(F)F; 75.3
H: CC(=O)C(=O)CC(N)=O; C[C]=O + NC(=O)C[C]=O; 73.9
4-methoxyphenyl: COc1ccc(CC(=O)C(=O)CC(N)=O)cc1; COc1ccc(C[C]=O)cc1 + NC(=O)C[C]=O; 74.7
2-hydroxyethyl: NC(=O)CC(=O)C(=O)CCCO; NC(=O)C[C]=O + O=[C]CCCO; 78.4